**Conformers (computed, gas phase, atoms numbered as in the SMILES, hydrogens last, ±0.4 kJ/mol)**

CN[C@H]1C[C@@H]2[C@H]1OCN2[C@H](N)SC:

{"conformer": "1", "shape": "C1-N2-C3-C4 85°; C8-N9-C10-N11 60°; N9-C10-N11-H26 -176°; N9-C10-S12-C13 -61°", "delta_e_kj_per_mol": 0.00}
{"conformer": "2", "shape": "C1-N2-C3-C4 -176°; C8-N9-C10-N11 60°; N9-C10-N11-H26 -55°; N9-C10-S12-C13 -60°", "delta_e_kj_per_mol": 0.28}
{"conformer": "3", "shape": "C1-N2-C3-C4 -176°; C8-N9-C10-N11 -62°; N9-C10-N11-H26 -178°; N9-C10-S12-C13 54°", "delta_e_kj_per_mol": 4.73}
{"conformer": "4", "shape": "C1-N2-C3-C4 -174°; C8-N9-C10-N11 -171°; N9-C10-N11-H26 173°; N9-C10-S12-C13 80°", "delta_e_kj_per_mol": 6.39}
{"conformer": "5", "shape": "C1-N2-C3-C4 63°; C8-N9-C10-N11 -54°; N9-C10-N11-H26 -60°; N9-C10-S12-C13 57°", "delta_e_kj_per_mol": 11.61}

N#Cc1ccc(CN(C=O)Cc2cccs2)cc1:

{"conformer": "1", "shape": "C5-C6-C7-N8 66°; C6-C7-N8-C9 -93°; C7-N8-C9-O10 1°; C7-N8-C11-C12 -64°; N8-C11-C12-C13 -54°", "delta_e_kj_per_mol": 0.00}
{"conformer": "2", "shape": "C5-C6-C7-N8 -54°; C6-C7-N8-C9 123°; C7-N8-C9-O10 177°; C7-N8-C11-C12 -56°; N8-C11-C12-C13 116°", "delta_e_kj_per_mol": 1.09}
{"conformer": "3", "shape": "C5-C6-C7-N8 72°; C6-C7-N8-C9 -100°; C7-N8-C9-O10 -1°; C7-N8-C11-C12 63°; N8-C11-C12-C13 54°", "delta_e_kj_per_mol": 1.44}

CCO[C@]1(O)CC[C@H](NC)C1:

{"conformer": "1", "shape": "C1-C2-O3-C4 -169°; C2-O3-C4-O5 66°; O3-C4-O5-H17 60°; C7-C8-N9-C10 78°", "delta_e_kj_per_mol": 0.00}
{"conformer": "2", "shape": "C1-C2-O3-C4 174°; C2-O3-C4-O5 -64°; O3-C4-O5-H17 -63°; C7-C8-N9-C10 171°", "delta_e_kj_per_mol": 0.33}
{"conformer": "3", "shape": "C1-C2-O3-C4 175°; C2-O3-C4-O5 -63°; O3-C4-O5-H17 -64°; C7-C8-N9-C10 71°", "delta_e_kj_per_mol": 0.50}
{"conformer": "4", "shape": "C1-C2-O3-C4 176°; C2-O3-C4-O5 -63°; O3-C4-O5-H17 -63°; C7-C8-N9-C10 70°", "delta_e_kj_per_mol": 0.51}
{"conformer": "5", "shape": "C1-C2-O3-C4 178°; C2-O3-C4-O5 -62°; O3-C4-O5-H17 -64°; C7-C8-N9-C10 63°", "delta_e_kj_per_mol": 2.49}

CCO[C@]1(O)CC[C@@H](NC)C1:

{"conformer": "1", "shape": "C1-C2-O3-C4 105°; C2-O3-C4-O5 -53°; O3-C4-O5-H17 163°; C7-C8-N9-C10 -167°; hydrogen bond O5-H···N9 1.94 Å", "delta_e_kj_per_mol": 0.00}
{"conformer": "2", "shape": "C1-C2-O3-C4 173°; C2-O3-C4-O5 -66°; O3-C4-O5-H17 -61°; C7-C8-N9-C10 -173°", "delta_e_kj_per_mol": 0.20}
{"conformer": "3", "shape": "C1-C2-O3-C4 105°; C2-O3-C4-O5 -54°; O3-C4-O5-H17 163°; C7-C8-N9-C10 -72°; hydrogen bond O5-H···N9 1.99 Å", "delta_e_kj_per_mol": 2.13}
{"conformer": "4", "shape": "C1-C2-O3-C4 -171°; C2-O3-C4-O5 63°; O3-C4-O5-H17 66°; C7-C8-N9-C10 -172°", "delta_e_kj_per_mol": 3.38}
{"conformer": "5", "shape": "C1-C2-O3-C4 -176°; C2-O3-C4-O5 62°; O3-C4-O5-H17 66°; C7-C8-N9-C10 -70°", "delta_e_kj_per_mol": 3.85}

CC(C)(C)/C(=N/c1ccn[nH]1)C1CCCCC1:

{"conformer": "1", "shape": "C1-C2-C5-N6 -7°; C5-N6-C7-C8 -81°; C2-C5-C12-C13 127°; C5 on C12 equatorial", "delta_e_kj_per_mol": 0.00}
{"conformer": "2", "shape": "C1-C2-C5-N6 -15°; C5-N6-C7-C8 -32°; C2-C5-C12-C13 -87°; C5 on C12 equatorial", "delta_e_kj_per_mol": 4.66}
{"conformer": "3", "shape": "C1-C2-C5-N6 16°; C5-N6-C7-C8 -94°; C2-C5-C12-C13 -45°; C5 on C12 equatorial", "delta_e_kj_per_mol": 10.77}
{"conformer": "4", "shape": "C1-C2-C5-N6 -173°; C5-N6-C7-C8 -112°; C2-C5-C12-C13 -148°; C5 on C12 equatorial", "delta_e_kj_per_mol": 13.00}

CC(C)(C)/C(=N\c1ccn[nH]1)C1CCCCC1:

{"conformer": "1", "shape": "C1-C2-C5-N6 122°; C5-N6-C7-C8 -91°; C2-C5-C12-C13 117°; C5 on C12 equatorial", "delta_e_kj_per_mol": 0.00}
{"conformer": "2", "shape": "C1-C2-C5-N6 102°; C5-N6-C7-C8 -82°; C2-C5-C12-C13 132°; C5 on C12 equatorial", "delta_e_kj_per_mol": 0.67}
{"conformer": "3", "shape": "C1-C2-C5-N6 -46°; C5-N6-C7-C8 -81°; C2-C5-C12-C13 80°; C5 on C12 equatorial", "delta_e_kj_per_mol": 0.87}
{"conformer": "4", "shape": "C1-C2-C5-N6 85°; C5-N6-C7-C8 -80°; C2-C5-C12-C13 132°; C5 on C12 equatorial", "delta_e_kj_per_mol": 1.67}
{"conformer": "5", "shape": "C1-C2-C5-N6 -37°; C5-N6-C7-C8 -82°; C2-C5-C12-C13 -72°; C5 on C12 equatorial", "delta_e_kj_per_mol": 18.01}